Conformers, calculated (isolated molecules, atoms numbered as in the SMILES, hydrogens last, from a machine-learned potential, ±0.4 kJ/mol):

**OCc1cnccc1Br**

conformer	shape	relative energy (kJ/mol)
1	H10-O1-C2-C3 -70°; O1-C2-C3-C4 -107°	0.00
2	H10-O1-C2-C3 -180°; O1-C2-C3-C4 0°	2.77
3	H10-O1-C2-C3 74°; O1-C2-C3-C4 7°	3.17
4	H10-O1-C2-C3 -168°; O1-C2-C3-C4 -102°	6.96

**OCc1cnccc1S**

conformer	shape	relative energy (kJ/mol)
1	H10-O1-C2-C3 56°; O1-C2-C3-C4 -118°; C7-C8-S9-H16 157°	0.00
2	H10-O1-C2-C3 -179°; O1-C2-C3-C4 115°; C7-C8-S9-H16 -152°	5.42
3	H10-O1-C2-C3 -64°; O1-C2-C3-C4 -104°; C7-C8-S9-H16 11°	7.48
4	H10-O1-C2-C3 70°; O1-C2-C3-C4 11°; C7-C8-S9-H16 -1°	9.54
5	H10-O1-C2-C3 -179°; O1-C2-C3-C4 -2°; C7-C8-S9-H16 0°	10.08

**Oc1ccncc1-c1ccccc1**

conformer	shape	relative energy (kJ/mol)
1	H14-O1-C2-C3 -176°; C6-C7-C8-C9 -126°	0.00
2	H14-O1-C2-C3 2°; C6-C7-C8-C9 -44°	9.07

**Oc1ccncc1Br**

conformer	shape	relative energy (kJ/mol)
1	H9-O1-C2-C3 180°	0.00
2	H9-O1-C2-C3 1°	13.78